Reaction enthalpies from bond strengths, computed (gas phase, 298.15 K, bond dissociation enthalpies in kJ/mol, ±1.8 kJ/mol):

CSCC(F)C=O + [H][H] -> F + CSCCC=O: ΔH -86.9 kJ/mol
  broken: F-C in CSCC(F)C=O 426.1, H-H in [H][H] 435.4
  formed: F-H in F 570.3, C-H in CSCCC=O 378.1